Calculated electron affinities of radicals (isolated molecules, 298.15 K, machine-learned potential, ±0.6 kcal/mol):

radical	anion	electron affinity (kcal/mol)
CN(C)C1CC(=O)N(C[NH])C1	CN(C)C1CC(=O)N(C[NH-])C1	33.5
CN(C)C1[CH]C(=O)N(CN)C1	CN(C)C1[CH-]C(=O)N(CN)C1	42.1
CN1CCC(C[O])C1	CN1CCC(C[O-])C1	45.4
C#CCC#C[CH]C#N	C#CCC#C[CH-]C#N	47.7
[CH2]C(=O)Nc1cccc(S(=O)(=O)NCCl)c1	[CH2-]C(=O)Nc1cccc(S(=O)(=O)NCCl)c1	52.3
O=C([CH]B(O)O)C=C(O)C1CCC1	O=C(C=C(O)C1CCC1)[CH-]B(O)O	66.0
[C]#CCC#CCC#N	[C-]#CCC#CCC#N	75.6
[O]B(O)CC(=O)C=C(O)C1CCC1	O=C(C=C(O)C1CCC1)CB([O-])O	75.7
CC(=O)[N]c1cccc(S(=O)(=O)NCCl)c1	CC(=O)[N-]c1cccc(S(=O)(=O)NCCl)c1	75.8
[O]C(=CC(=O)CB(O)O)C1CCC1	O=C(C=C([O-])C1CCC1)CB(O)O	76.6
COC(=O)c1ccnc(C([O])=O)n1	COC(=O)c1ccnc(C(=O)[O-])n1	84.5
CC(=O)Nc1cccc(S(=O)(=O)[N]CCl)c1	CC(=O)Nc1cccc(S(=O)(=O)[N-]CCl)c1	89.7